**Calculated isomers of C15H22N6O2 (gas phase, 298.15 K, ±0.3 kcal/mol)**

isomer,ΔH relative to the lowest isomer listed (kcal/mol)
CNc1ccc(C)cc1OCCC(C)(C)n1nnc(/C=N/O)n1,0.0
CNc1ccc(C)cc1OCCC(C)(C)n1nnc(/C=N\O)n1,1.7